**Computed tautomeric equilibria (gas phase, 298.15 K, machine-learned potential, ±0.5 kcal/mol)**

tautomer A	tautomer B	ΔH (A to B) (kcal/mol)	ΔG (A to B) (kcal/mol)
CC#CCC(=O)OCc1ccc(C#N)cc1	CC#CC=C(O)OCc1ccc(C#N)cc1	17.8	17.8
NCc1cc(F)nc(C(N)=O)c1	N=C(O)c1cc(CN)cc(F)n1	12.1	12.7
Cc1nc2ccc(C=O)cc2[nH]1	C=C1Nc2ccc(C=O)cc2N1	19.7	19.4
Cc1nc2ccc(C=O)cc2[nH]1	C=c1nc2c([nH]1)=CC(C=O)C=C2	43.8	43.5
Cc1nc2ccc(C=O)cc2[nH]1	C=c1nc2ccc(=CO)cc2[nH]1	37.6	37.9
Cc1nc2ccc(C=O)cc2[nH]1	Cc1nc2cc(C=O)ccc2[nH]1	0.1	0.1